**Calculated tautomers (isolated molecules, 298.15 K, machine-learned potential, ±0.04 eV)**

tautomer A: tautomer B | ΔH (A to B) (eV) | ΔG (A to B) (eV)
- CC1C(C#CC2N=COC2=O)CC1(Cl)P(C)C: CC1C(C#Cc2ncoc2O)CC1(Cl)P(C)C | 0.202 | 0.209
- CC1C(C(O)=Nc2csc(O)c2Br)COC1(O)N(C)C: CC1C(C(=O)Nc2csc(O)c2Br)COC1(O)N(C)C | -0.637 | -0.635
- CC1C(=C(O)Nc2csc(O)c2Br)COC1(O)N(C)C: CC1C(C(=O)Nc2csc(O)c2Br)COC1(O)N(C)C | -1.228 | -1.191
- CC1C(C(=O)NC2=CSC(=O)C2Br)COC1(O)N(C)C: CC1C(C(=O)Nc2csc(O)c2Br)COC1(O)N(C)C | 0.110 | 0.112
- CC1C(C(O)=NC2=CSC(=O)C2Br)COC1(O)N(C)C: CC1C(C(=O)Nc2csc(O)c2Br)COC1(O)N(C)C | -0.584 | -0.537
- CC1C(=C(O)O)CCSC1C(F)F: CC1C(C(=O)O)CCSC1C(F)F | -1.055 | -1.027